# Interaction energies, computed (gas phase, molecules kept rigid in the shapes that they have in contact, zero with the same shapes far apart, ±0.1 kcal/mol)

## CC(O)(O)C=O and CCO (ethanol), H···O

distance (Å): energy (kcal/mol)
1.40: -3.4
1.60: -9.1
1.80: -10.3
2.00: -9.6
2.20: -8.4
2.50: -6.3
2.80: -4.6
3.30: -2.7
3.80: -1.6
4.80: -0.6
5.80: -0.3
7.80: -0.1

## FF (fluorine) and ClCl (chlorine), F···Cl

2.69: 0.0
2.89: -0.6
3.09: -0.7
3.29: -0.7
3.49: -0.6
3.79: -0.4
4.09: -0.3
4.59: -0.1
5.09: -0.1
6.09: 0.0
7.09: 0.0
9.09: 0.0

## [SH-] (hydrosulfide) and CS (methanethiol), S···H

1.78: -10.7
1.98: -14.5
2.18: -15.4
2.38: -14.8
2.58: -13.6
2.88: -11.5
3.18: -9.5
3.68: -6.8
4.18: -4.9
5.18: -2.7
6.18: -1.6
8.18: -0.9

## O=[N+]([O-])[C@@H](O)Cl and CC(=O)O (acetic acid), H···O

1.31: -2.6
1.51: -9.8
1.71: -11.3
1.91: -10.6
2.11: -9.1
2.41: -6.8
2.71: -4.9
3.21: -2.9
3.71: -1.8
4.71: -0.8
5.71: -0.4
7.71: -0.2